## Calculated enthalpies of isomers (isolated molecules, 298.15 K, ±2 kJ/mol)

### C10H7F3N2O

isomer,ΔH relative to the lowest isomer listed (kJ/mol)
FC(F)(F)Oc1cc(-c2ccccc2)[nH]n1,151
Oc1cc(-c2ccc(C(F)(F)F)cc2)[nH]n1,127
N#CCC(=O)Nc1cccc(C(F)(F)F)c1,77
NC(=O)c1cccc2cc(C(F)(F)F)[nH]c12,1
NC(=O)c1cc2cccc(C(F)(F)F)c2[nH]1,0

### C6H13NO2

isomer,ΔH relative to the lowest isomer listed (kJ/mol)
CC[C@@](N)(O)C[C@H]1CO1,60
N[C@@](O)(CCO)C1CC1,44
C=C(C)C[C@@](N)(O)OC,20
C=CCCC(O)(O)CN,0